# Elephant cut from zinc oxide, Zn29O29, heated, 1.5 ps at each temperature, computed

temperature (K)  bonds left from before heating  pieces  outcome
300              100%                            1       bends but holds
700              98%                             1       bends but holds
1100             97%                             1       holds its shape
1600             84%                             1       rearranges
2200             71%                             1       rearranges

Relaxed (Å):
Zn (-6.96, -0.94, 1.22); Zn (-8.39, -2.24, 3.95); O (-7.69, -0.33, -0.41); O (-7.03, -2.18, 2.76); O (-6.04, 0.37, 2.45); Zn (-7.31, -1.59, -1.74); Zn (-5.20, -3.48, -0.57); Zn (-6.37, 0.82, -1.33); Zn (-5.30, -1.30, 3.06); Zn (-4.95, 1.23, 1.29); O (-6.16, -3.04, -2.10); O (-6.26, -0.28, -2.87); O (-5.15, -1.92, 0.67); O (-5.06, 1.90, -0.52); Zn (-4.92, -1.57, -2.72); Zn (-3.58, -3.10, 1.67); Zn (-3.55, -1.04, -0.01); O (-3.67, -4.30, 0.15); O (-3.27, -1.64, -1.84); O (-3.52, -1.89, 3.17); O (-3.12, 0.60, 0.98); Zn (-2.25, -3.48, -0.84); Zn (-1.41, -1.07, -2.11); Zn (-2.31, -0.60, 2.35); Zn (-3.28, 1.50, -0.92); O (-0.86, -3.03, -2.00); O (-2.00, -2.16, 0.76); O (-1.80, 0.99, -1.84); Zn (0.82, -2.74, -1.25); Zn (-0.19, -2.06, 1.41); Zn (-0.16, 1.24, -1.01); O (1.22, -2.97, 0.65); O (0.42, -0.56, -1.62); O (-0.41, -0.49, 2.50); O (0.97, 1.97, 0.28); Zn (2.87, -2.08, 0.68); Zn (2.23, -0.42, -2.04); Zn (0.76, 0.61, 1.61); Zn (2.84, 1.56, -0.06); O (2.73, -2.25, -1.62); O (2.50, -0.15, 1.22); O (3.40, 0.98, -1.83); Zn (4.51, -2.54, -1.97); Zn (4.23, 0.02, 1.89); Zn (5.06, 0.38, -1.11); O (5.71, -3.94, -1.35); O (4.73, -2.00, 1.23); O (5.86, -1.24, -1.52); O (5.84, 0.24, 2.88); O (4.80, 1.45, 0.51); Zn (6.20, -2.52, -0.04); Zn (6.36, 1.71, 1.64); O (7.58, -2.41, 1.34); O (7.96, 2.55, 1.45); Zn (6.29, -1.48, 2.38); Zn (9.05, -1.41, 1.12); O (10.23, -0.11, 1.04); Zn (9.23, 1.35, 1.25)

* * *

# Rocket cut from diamond, C33H30, heated, 1.5 ps at each temperature

| temperature (K) | bonds left from before heating | pieces | outcome |
| --- | --- | --- | --- |
| 300 | 100% | 1 | holds its shape |
| 700 | 100% | 1 | holds its shape |
| 1100 | 100% | 1 | holds its shape |
| 1600 | 100% | 1 | holds its shape |
| 2200 | 100% | 1 | holds its shape |